## Proton affinities of C#Cn1nnc(Br)n1 (computed, isolated molecules, 298.15 K, machine-learned potential, ±0.5 kcal/mol)

| ion formed | atom | proton affinity (kcal/mol) |
| --- | --- | --- |
| C#Cn1n[nH+]c(Br)n1 | N | 196.0 |
| C#Cn1nnc(Br)[nH+]1 | N | 183.3 |
| C#Cn1nc(Br)n[nH+]1 | N | 182.5 |